Computed effects of one substituent (gas phase, 298.15 K, from a machine-learned potential, ±2 kJ/mol)

**Bond dissociation enthalpy**

substituent: molecule | product | bond dissociation enthalpy (kJ/mol)
H: C=C(C)c1ccccc1 | C=C(C)c1c[c]ccc1 + [H] | 468.9
isopropyl: C=C(C)c1cccc(C(C)C)c1 | C=C(C)c1c[c]cc(C(C)C)c1 + [H] | 469.9
methyl: C=C(C)c1cccc(C)c1 | C=C(C)c1c[c]cc(C)c1 + [H] | 470.1
amino: C=C(C)c1cccc(N)c1 | C=C(C)c1c[c]cc(N)c1 + [H] | 470.2
ethynyl: C#Cc1cccc(C(=C)C)c1 | C#Cc1c[c]cc(C(=C)C)c1 + [H] | 471.8
trifluoromethyl: C=C(C)c1cccc(C(F)(F)F)c1 | C=C(C)c1c[c]cc(C(F)(F)F)c1 + [H] | 473.3

dimethylamino: CN(C)c1ccccn1 | CN(C)c1ccc[c]n1 + [H] | 445.9
isopropyl: CC(C)c1ccccn1 | CC(C)c1ccc[c]n1 + [H] | 446.7
ethyl: CCc1ccccn1 | CCc1ccc[c]n1 + [H] | 447.1
benzyl: c1ccc(Cc2ccccn2)cc1 | [c]1cccc(Cc2ccccc2)n1 + [H] | 448.2
H: c1ccncc1 | [c]1ccccn1 + [H] | 448.8
methylthio: CSc1ccccn1 | CSc1ccc[c]n1 + [H] | 450.3
methoxy: COc1ccccn1 | COc1ccc[c]n1 + [H] | 451.7
acetamido: CC(=O)Nc1ccccn1 | CC(=O)Nc1ccc[c]n1 + [H] | 451.8
formyl: O=Cc1ccccn1 | O=Cc1ccc[c]n1 + [H] | 452.2
trifluoromethyl: FC(F)(F)c1ccccn1 | FC(F)(F)c1ccc[c]n1 + [H] | 452.9
acetoxy: CC(=O)Oc1ccccn1 | CC(=O)Oc1ccc[c]n1 + [H] | 453.0
methylsulfonyl: CS(=O)(=O)c1ccccn1 | CS(=O)(=O)c1ccc[c]n1 + [H] | 454.6

**Exchange of bromine for chlorine with Cl**

substituent: molecule | product | reaction enthalpy (kJ/mol)
methyl: CC(Br)CC1CC1 | CC(Cl)CC1CC1 + Br | 7.7
ethyl: CCC(Br)CC1CC1 | CCC(Cl)CC1CC1 + Br | 7.9
2-hydroxyethyl: OCCC(Br)CC1CC1 | OCCC(Cl)CC1CC1 + Br | 8.0
H: BrCCC1CC1 | ClCCC1CC1 + Br | 9.1
4-chlorophenyl: Clc1ccc(C(Br)CC2CC2)cc1 | Clc1ccc(C(Cl)CC2CC2)cc1 + Br | 9.2
cyano: N#CC(Br)CC1CC1 | N#CC(Cl)CC1CC1 + Br | 11.3